Conformers of OCC[N@@]1C[C@@H]1F (computed, gas phase, atoms numbered as in the SMILES, hydrogens last, from a machine-learned potential, ±0.1 kcal/mol):

conformer: shape | ΔE (kcal/mol)
- 1: H8-O1-C2-C3 -44°; O1-C2-C3-N4 58°; C2-C3-N4-C5 94°; hydrogen bond O1-H···N4 2.29 Å | 0.00
- 2: H8-O1-C2-C3 69°; O1-C2-C3-N4 -60°; C2-C3-N4-C5 99° | 1.16
- 3: H8-O1-C2-C3 173°; O1-C2-C3-N4 -71°; C2-C3-N4-C5 88° | 1.83
- 4: H8-O1-C2-C3 -175°; O1-C2-C3-N4 -177°; C2-C3-N4-C5 90° | 2.31
- 5: H8-O1-C2-C3 -71°; O1-C2-C3-N4 -178°; C2-C3-N4-C5 89° | 2.46